Computed isomers of C11H10O3 (gas phase, 298.15 K, machine-learned potential, ±1 kJ/mol)

| isomer | enthalpy above the lowest of these (kJ/mol) |
| --- | --- |
| C#CCCOC(=O)/C=C/c1ccco1 | 0.0 |
| C#CCCOC(=O)/C=C\c1ccco1 | 13.1 |